Computed positions (Å), relaxed molecules. Atoms in the order of the SMILES, hydrogens last

# CN(/C=C/Oc1ccccc1)CS

atom x y z
C1 0.75 2.41 2.07
N2 -0.33 2.67 1.14
C3 -0.42 1.80 0.05
C4 0.45 0.84 -0.27
O5 0.33 0.22 -1.49
C6 0.45 -1.15 -1.50
C7 0.65 -1.73 -2.74
C8 0.77 -3.11 -2.84
C9 0.69 -3.91 -1.70
C10 0.48 -3.32 -0.47
C11 0.35 -1.93 -0.35
C12 -1.59 2.99 1.74
S13 -2.37 1.67 2.76
H14 1.70 2.46 1.54
H15 0.74 3.18 2.84
H16 0.66 1.44 2.55
H17 -1.26 1.99 -0.61
H18 1.31 0.57 0.32
H19 0.72 -1.10 -3.61
H20 0.93 -3.56 -3.81
H21 0.78 -4.98 -1.78
H22 0.40 -3.93 0.42
H23 0.16 -1.48 0.61
H24 -1.45 3.82 2.44
H25 -2.29 3.29 0.97
H26 -2.61 0.84 1.74

Double bond: C3=C4
Aromatic bonds: C6:C7, C6:C11, C7:C8, C8:C9, C9:C10, C10:C11

# O=C(C[SiH3])C(=O)Cc1ccco1

atom x y z
O1 -0.48 0.66 -2.39
C2 -0.94 -0.19 -1.65
C3 -2.30 -0.15 -1.06
Si4 -2.21 0.58 0.69
C5 -0.07 -1.40 -1.28
O6 -0.58 -2.48 -1.11
C7 1.41 -1.12 -1.14
C8 1.60 -0.25 0.06
C9 1.69 1.09 0.23
C10 1.77 1.30 1.65
C11 1.72 0.08 2.21
O12 1.62 -0.89 1.26
H13 -2.95 0.48 -1.67
H14 -2.70 -1.16 -0.97
H15 -1.82 2.00 0.61
H16 -1.21 -0.17 1.47
H17 -3.54 0.46 1.31
H18 1.75 -0.58 -2.02
H19 1.94 -2.06 -1.04
H20 1.68 1.83 -0.55
H21 1.86 2.24 2.16
H22 1.76 -0.27 3.23

Double bonds: O1=C2, C5=O6
Aromatic bonds: C8:C9, C8:O12, C9:C10, C10:C11, C11:O12